## Proton affinities (computed, gas phase, 298.15 K, ±0.6 kcal/mol)

### OCc1ccc(O)o1

ion formed: atom, proton affinity (kcal/mol)
OCc1ccc([OH2+])o1: O, 168.7

### C=Cc1ccc2ccc(Br)nc2c1

C=Cc1ccc2ccc(Br)[nH+]c2c1: N, 223.8

### CSc1ncc(C(C)C(C)(C)C)o1

CSc1[nH+]cc(C(C)C(C)(C)C)o1: N, 224.4
C[SH+]c1ncc(C(C)C(C)(C)C)o1: S, 191.7

### CC(=O)Nc1ccc(C(C)(C)C)cc1C(C)(C)C

CC(=[OH+])Nc1ccc(C(C)(C)C)cc1C(C)(C)C: O, 222.8